Reaction enthalpies from bond strengths, computed (isolated molecules, 298.15 K, bond dissociation enthalpies in kJ/mol, ±2 kJ/mol):

N#CCC(=S)CCO + methane, C → ethanol, CCO + CC(=S)CC#N
Broken: C-C in N#CCC(=S)CCO 287, C-H in methane, C 438
Formed: C-C in ethanol, CCO 364, C-H in CC(=S)CC#N 347
ΔH = 725 - 711 = 14 kJ/mol